# Reaction thermochemistry, calculated (isolated molecules, 298.15 K, ±3 kJ/mol)

| reaction | heat of reaction (kJ/mol) |
| --- | --- |
| CN1CCC(Cl)C1 + O -> CN1CCC(O)C1 + Cl | 14.4 |
| C[N+](C)([O-])CCCC(=O)O + C -> CCCC[N+](C)(C)[O-] + O=CO | 70.4 |
| NS(=O)(=O)Cc1ccccc1 + ClCl -> NS(=O)(=O)Cc1ccccc1Cl + Cl | -122.3 |
| O=C(O)c1cnc(O)nc1 + CN -> CNC(=O)c1cnc(O)nc1 + O | -24.1 |
| COc1nnncc1C + ClCl -> COc1nnnc(Cl)c1C + Cl | -120.3 |
| C#CCC=CC(=O)OCC1CCC1 + [H][H] -> C#CCC=CC(=O)OCCCCC | -138.3 |